# Conformers of C#C[C@H]1C[C@H](Oc2ccccn2)[C@H](B(O)O)[C@@H]1CCOC(N)=O, calculated (gas phase, atoms numbered as in the SMILES, hydrogens last, from a machine-learned potential, ±0.004 eV)

| conformer | shape | energy above the lowest (eV) |
| --- | --- | --- |
| 1 | C4-C5-O6-C7 166°; C5-O6-C7-C8 178°; C5-C13-B14-O15 -180°; C13-B14-O15-H34 2°; C13-B14-O16-H35 8° | 0.000 |
| 2 | C4-C5-O6-C7 156°; C5-O6-C7-C8 -166°; C5-C13-B14-O15 85°; C13-B14-O15-H34 -8°; C13-B14-O16-H35 0°; hydrogen bond O15-H···N12 2.22 Å | 0.035 |
| 3 | C4-C5-O6-C7 165°; C5-O6-C7-C8 180°; C5-C13-B14-O15 105°; C13-B14-O15-H34 -177°; C13-B14-O16-H35 177° | 0.040 |
| 4 | C4-C5-O6-C7 165°; C5-O6-C7-C8 179°; C5-C13-B14-O15 -71°; C13-B14-O15-H34 177°; C13-B14-O16-H35 -178° | 0.047 |
| 5 | C4-C5-O6-C7 166°; C5-O6-C7-C8 0°; C5-C13-B14-O15 -75°; C13-B14-O15-H34 175°; C13-B14-O16-H35 -174° | 0.130 |